Calculated bond dissociation enthalpies (isolated molecules, 298.15 K, ±0.5 kcal/mol)

[SiH3]C1CCCO1:

| bond | radicals formed | bond dissociation enthalpy (kcal/mol) |
| --- | --- | --- |
| C-Si | [SiH3] + [CH]1CCCO1 | 76.2 |
| Si-H | [SiH2]C1CCCO1 + [H] | 92.6 |
| C-H | [SiH3][C]1CCCO1 + [H] | 85.9 |
| C-H | [SiH3]C1[CH]CCO1 + [H] | 96.5 |
| C-H | [SiH3]C1C[CH]CO1 + [H] | 97.9 |
| C-H | [SiH3]C1CC[CH]O1 + [H] | 93.6 |

c1ccc(C2CCCO2)cc1:

| bond | radicals formed | bond dissociation enthalpy (kcal/mol) |
| --- | --- | --- |
| C-C | [c]1ccccc1 + [CH]1CCCO1 | 98.0 |
| C-H | [c]1ccc(C2CCCO2)cc1 + [H] | 112.9 |
| C-H | [c]1cccc(C2CCCO2)c1 + [H] | 112.4 |
| C-H | [c]1ccccc1C1CCCO1 + [H] | 112.1 |
| C-H | c1ccc([C]2CCCO2)cc1 + [H] | 80.6 |
| C-H | [CH]1CCOC1c1ccccc1 + [H] | 98.6 |
| C-H | [CH]1COC(c2ccccc2)C1 + [H] | 98.1 |
| C-H | [CH]1CCC(c2ccccc2)O1 + [H] | 93.6 |

c1ccc(CC2CCCO2)cc1:

| bond | radicals formed | bond dissociation enthalpy (kcal/mol) |
| --- | --- | --- |
| C-C | [c]1ccccc1 + [CH2]C1CCCO1 | 105.0 |
| C-C | [CH2]c1ccccc1 + [CH]1CCCO1 | 74.5 |
| C-H | [c]1ccc(CC2CCCO2)cc1 + [H] | 112.8 |
| C-H | [c]1cccc(CC2CCCO2)c1 + [H] | 112.4 |
| C-H | [c]1ccccc1CC1CCCO1 + [H] | 113.1 |
| C-H | [CH](c1ccccc1)C1CCCO1 + [H] | 90.2 |
| C-H | c1ccc(C[C]2CCCO2)cc1 + [H] | 92.9 |
| C-H | [CH]1CCOC1Cc1ccccc1 + [H] | 98.5 |
| C-H | [CH]1COC(Cc2ccccc2)C1 + [H] | 98.4 |
| C-H | [CH]1CCC(Cc2ccccc2)O1 + [H] | 94.0 |

c1ccc(OC2CCCO2)cc1:

| bond | radicals formed | bond dissociation enthalpy (kcal/mol) |
| --- | --- | --- |
| C-O | [c]1ccccc1 + [O]C1CCCO1 | 101.5 |
| C-O | [O]c1ccccc1 + [CH]1CCCO1 | 70.5 |
| C-H | [c]1ccc(OC2CCCO2)cc1 + [H] | 113.5 |
| C-H | [c]1cccc(OC2CCCO2)c1 + [H] | 112.3 |
| C-H | [c]1ccccc1OC1CCCO1 + [H] | 113.2 |
| C-H | c1ccc(O[C]2CCCO2)cc1 + [H] | 97.5 |
| C-H | [CH]1CCOC1Oc1ccccc1 + [H] | 99.8 |
| C-H | [CH]1COC(Oc2ccccc2)C1 + [H] | 98.5 |
| C-H | [CH]1CCC(Oc2ccccc2)O1 + [H] | 95.5 |

c1csc(C2CCCO2)c1:

| bond | radicals formed | bond dissociation enthalpy (kcal/mol) |
| --- | --- | --- |
| C-C | [c]1cccs1 + [CH]1CCCO1 | 102.8 |
| C-H | [c]1csc(C2CCCO2)c1 + [H] | 115.2 |
| C-H | [c]1ccc(C2CCCO2)s1 + [H] | 117.4 |
| C-H | c1csc([C]2CCCO2)c1 + [H] | 79.0 |
| C-H | [CH]1CCOC1c1cccs1 + [H] | 98.4 |
| C-H | [CH]1COC(c2cccs2)C1 + [H] | 98.0 |
| C-H | [CH]1CCC(c2cccs2)O1 + [H] | 93.8 |
| C-H | [c]1ccsc1C1CCCO1 + [H] | 115.5 |

BrC1CCN1:

| bond | radicals formed | bond dissociation enthalpy (kcal/mol) |
| --- | --- | --- |
| C-Br | [Br] + [CH]1CCN1 | 71.4 |
| C-H | Br[C]1CCN1 + [H] | 95.0 |
| C-H | BrC1[CH]CN1 + [H] | 100.3 |
| C-H | BrC1C[CH]N1 + [H] | 96.5 |
| N-H | BrC1CC[N]1 + [H] | 98.3 |